Calculated geometry of CN(C(=O)c1nnon1)C(C)(C)C, C7H12N4O2 (isolated molecules, Å, at the energy minimum)

Rotational constants (GHz): 1.880, 0.471, 0.436

25
CN(C(=O)c1nnon1)C(C)(C)C C7H12N4O2
H 0.587 1.797 1.230
H -0.381 -0.989 2.451
C -1.092 -0.251 0.532
H -2.429 -1.922 0.537
H -0.895 0.707 2.495
H 1.439 0.351 1.800
O -0.208 -0.368 -2.144
C 0.571 -0.050 -1.263
H -1.608 -1.703 -1.013
C 1.127 0.903 0.918
N 2.355 0.870 -2.798
N 3.585 0.718 -2.971
C -1.099 -0.269 2.060
H -2.091 -0.574 2.386
H 2.014 1.219 0.385
H -3.075 0.580 0.392
C 2.002 0.133 -1.681
C -2.073 0.801 0.024
N 3.027 -0.480 -1.172
H -2.094 0.810 -1.063
O 4.064 -0.137 -1.973
H -0.732 -2.376 0.369
N 0.284 0.085 0.054
H -1.793 1.793 0.382
C -1.486 -1.651 0.062